Computed conformers (gas phase, atoms numbered as in the SMILES, hydrogens last, ±0.4 kJ/mol)

N#C[C@H]1CCC[C@H]1CN:

conformer: shape, energy above the lowest (kJ/mol)
- 1: C6-C7-C8-N9 178°; C7-C8-N9-H20 165°, 0.0
- 2: C6-C7-C8-N9 61°; C7-C8-N9-H20 90°, 0.4
- 3: C6-C7-C8-N9 -65°; C7-C8-N9-H20 69°, 3.4
- 4: C6-C7-C8-N9 -61°; C7-C8-N9-H20 -56°, 5.8
- 5: C6-C7-C8-N9 50°; C7-C8-N9-H20 -61°, 9.0

N#C[C@H]1CCC[C@@H]1CN:

- 1: C6-C7-C8-N9 -58°; C7-C8-N9-H20 -162°, 0.0
- 2: C6-C7-C8-N9 -171°; C7-C8-N9-H20 -62°, 0.7
- 3: C6-C7-C8-N9 178°; C7-C8-N9-H20 61°, 3.8
- 4: C6-C7-C8-N9 -61°; C7-C8-N9-H20 -67°, 6.0
- 5: C6-C7-C8-N9 170°; C7-C8-N9-H20 178°, 6.5